# Enthalpies of isomers of C7H14O, computed (isolated molecules, 298.15 K, from a machine-learned potential, ±0.8 kJ/mol)

isomer: enthalpy above the lowest of these (kJ/mol)
CC[C@H]1CC[C@@H](O)C1: 0.1
CC[C@H]1CC[C@H](O)C1: 0.0